Heats of reaction, computed (isolated molecules, 298.15 K, machine-learned potential, ±0.03 eV)

reaction	ΔH (eV)	ΔG (eV)
CSC=C=CC(C)(C)C + hydrogen chloride, Cl = CSC(Cl)C=CC(C)(C)C	-0.979	-0.505